Calculated heats of reaction (gas phase, 298.15 K, ±0.6 kcal/mol):

| reaction | heat of reaction (kcal/mol) | Gibbs energy of reaction (kcal/mol) | log10 K |
| --- | --- | --- | --- |
| C#CC1COC(C)C1 + chlorine, ClCl -> C#CC1COC(C)(Cl)C1 + hydrogen chloride, Cl | -36.1 | -35.5 | 26.0 |
| C#CC1COC(C)C1 + hydrogen, [H][H] -> C=CC1COC(C)C1 | -40.6 | -32.2 | 23.6 |
| C#CC1COC(C2CC2)C1 + hydrogen, [H][H] -> C=CC1COC(C2CC2)C1 | -40.8 | -32.0 | 23.5 |
| C#CC1COC(C2CC2)C1 + hydrogen, [H][H] -> C#CC1COC(CCC)C1 | -36.2 | -28.6 | 21.0 |
| C#CC1COC(C=[N+]=[N-])C1 + methane, C -> acetylene, C#C + CC1COC(C=[N+]=[N-])C1 | 6.1 | 5.9 | -4.3 |
| C#CC1COC(C=[N+]=[N-])C1 + chlorine, ClCl -> C#CC1COC(C=[N+]=[N-])C1Cl + hydrogen chloride, Cl | -28.3 | -28.1 | 20.6 |
| C#CC1COC(CC)C1 + chlorine, ClCl -> C#CC1(Cl)COC(CC)C1 + hydrogen chloride, Cl | -28.0 | -27.6 | 20.2 |
| C#CC1COC(CC)C1 + methane, C -> acetylene, C#C + CCC1CC(C)CO1 | 6.6 | 6.2 | -4.5 |
| C#CC1COC(CN)C1 + methane, C -> C#CC1COC(C)C1 + methylamine, CN | 5.9 | 3.7 | -2.7 |
| C#CC1COC(CN)C1 + chlorine, ClCl -> C#CC1COC(CN)C1Cl + hydrogen chloride, Cl | -29.1 | -28.8 | 21.1 |
| C#CC1COC(Cc2ccccc2)C1 + methane, C -> C#CC1COC(C)C1 + toluene, Cc1ccccc1 | 4.0 | 0.4 | -0.3 |
| C#CC1COC(Cc2ccccc2)C1 + chlorine, ClCl -> C#CC1COC(Cc2cccc(Cl)c2)C1 + hydrogen chloride, Cl | -29.6 | -29.0 | 21.2 |
| C#CC1COC(Cl)C1 + methane, C -> acetylene, C#C + CC1COC(Cl)C1 | 5.7 | 5.7 | -4.2 |
| C#CC1COC(Cl)C1 + chlorine, ClCl -> C#CC1CC(Cl)OC1Cl + hydrogen chloride, Cl | -30.6 | -29.7 | 21.7 |
| C#CC1COC(F)C1 + chlorine, ClCl -> C#CC1CC(F)OC1Cl + hydrogen chloride, Cl | -30.8 | -30.0 | 22.0 |
| C#CC1COC(F)C1 + chlorine, ClCl -> C#CC1(Cl)COC(F)C1 + hydrogen chloride, Cl | -24.7 | -24.1 | 17.7 |
| C#CC1COC(N(C)C)C1 + hydrogen, [H][H] -> C=CC1COC(N(C)C)C1 | -40.7 | -31.9 | 23.4 |
| C#CC1COC(N(C)C)C1 + chlorine, ClCl -> C#CC1COC(N(C)C)C1Cl + hydrogen chloride, Cl | -28.0 | -27.4 | 20.1 |
| C#CC1COC(NC(C)=O)C1 + chlorine, ClCl -> C#CC1COC(NC(=O)CCl)C1 + hydrogen chloride, Cl | -27.1 | -25.7 | 18.9 |
| C#CC1COC(NC(C)=O)C1 + hydrogen, [H][H] -> C=CC1COC(NC(C)=O)C1 | -41.0 | -32.2 | 23.6 |
| C#CC1COC(OC(C)=O)C1 + water, O -> C#CC1COC(O)C1 + acetic acid, CC(=O)O | 0.4 | -0.9 | 0.7 |
| C#CC1COC(OC(C)=O)C1 + hydrogen, [H][H] -> C=CC1COC(OC(C)=O)C1 | -40.8 | -31.6 | 23.2 |
| C#CC1COC(OO)C1 + chlorine, ClCl -> C#CC1COC(Cl)(OO)C1 + hydrogen chloride, Cl | -29.8 | -29.1 | 21.4 |
| C#CC1COC(OO)C1 + dimethyl sulfide, CSC -> C#CC1COC(O)C1 + dimethyl sulfoxide, CS(C)=O | -45.1 | -45.2 | 33.2 |